**Computed bond strengths (gas phase, 298.15 K, from a machine-learned potential, ±0.03 eV)**

**O=c1cc([SiH3])cc[nH]1**

bond: radicals formed; bond dissociation enthalpy (eV)
C-Si: O=c1c[c]cc[nH]1 + [SiH3]; 4.161
C-H: O=c1[c]c([SiH3])cc[nH]1 + hydrogen atom, [H]; 4.955
Si-H: O=c1cc([SiH2])cc[nH]1 + hydrogen atom, [H]; 3.917
C-H: O=c1cc([SiH3])[c]c[nH]1 + hydrogen atom, [H]; 5.013
C-H: O=c1cc([SiH3])c[c][nH]1 + hydrogen atom, [H]; 4.881
N-H: O=C1C=C([SiH3])C=C[N]1 + hydrogen atom, [H]; 4.189

**CCc1cc(C=O)cc(-c2ccccc2)c1**

C-C: methyl radical, [CH3] + [CH2]c1cc(C=O)cc(-c2ccccc2)c1; 3.392
C-C: ethyl radical, [CH2]C + O=Cc1c[c]cc(-c2ccccc2)c1; 4.455
C-C: CCc1c[c]cc(-c2ccccc2)c1 + formyl radical, [CH]=O; 4.301
C-C: CCc1c[c]cc(C=O)c1 + phenyl radical, [c]1ccccc1; 5.125
C-H: [CH2]Cc1cc(C=O)cc(-c2ccccc2)c1 + hydrogen atom, [H]; 4.411
C-H: C[CH]c1cc(C=O)cc(-c2ccccc2)c1 + hydrogen atom, [H]; 3.806
C-H: CCc1[c]c(C=O)cc(-c2ccccc2)c1 + hydrogen atom, [H]; 4.925
C-H: CCc1cc([C]=O)cc(-c2ccccc2)c1 + hydrogen atom, [H]; 3.942
C-H: CCc1cc(C=O)[c]c(-c2ccccc2)c1 + hydrogen atom, [H]; 4.923
C-H: CCc1cc(C=O)cc(-c2[c]cccc2)c1 + hydrogen atom, [H]; 4.878
C-H: CCc1cc(C=O)cc(-c2c[c]ccc2)c1 + hydrogen atom, [H]; 4.887
C-H: CCc1cc(C=O)cc(-c2cc[c]cc2)c1 + hydrogen atom, [H]; 4.902
C-H: CCc1[c]c(-c2ccccc2)cc(C=O)c1 + hydrogen atom, [H]; 4.878

**C#Cc1ccc2cc(C(=O)OC)oc2c1**

C-C: [C]#C + COC(=O)c1cc2cc[c]cc2o1; 6.064
C-C: C#Cc1ccc2c[c]oc2c1 + CO[C]=O; 4.894
C-O: C#Cc1ccc2cc([C]=O)oc2c1 + methoxy radical, C[O]; 4.344
C-O: C#Cc1ccc2cc(C([O])=O)oc2c1 + methyl radical, [CH3]; 3.867
C-H: [C]#Cc1ccc2cc(C(=O)OC)oc2c1 + hydrogen atom, [H]; 5.645
C-H: C#Cc1[c]cc2cc(C(=O)OC)oc2c1 + hydrogen atom, [H]; 4.969
C-H: C#Cc1c[c]c2cc(C(=O)OC)oc2c1 + hydrogen atom, [H]; 4.941
C-H: C#Cc1ccc2[c]c(C(=O)OC)oc2c1 + hydrogen atom, [H]; 5.255
C-H: C#Cc1ccc2cc(C(=O)O[CH2])oc2c1 + hydrogen atom, [H]; 4.310
C-H: C#Cc1[c]c2oc(C(=O)OC)cc2cc1 + hydrogen atom, [H]; 5.058